**Isomers (computed, gas phase, 298.15 K)**

C14H15NO2 (±0.3 kcal/mol):

isomer,ΔH relative to the lowest isomer listed (kcal/mol)
C=C(/C=C/c1ccc([N+](=O)[O-])cc1)C1CCC1,0.0
C=C(/C=C\c1ccc([N+](=O)[O-])cc1)C1CCC1,5.4

C10H14N4O3 (±0.7 kcal/mol):

isomer,ΔH relative to the lowest isomer listed (kcal/mol)
N[C@H]1CCO[C@@H](O)[C@H]1NC(=O)c1cnccn1,0.0
CC(=O)Nc1ncc(C(C)(C)C)c([N+](=O)[O-])n1,53.3

C8H10N2OS (±0.5 kcal/mol):

isomer,ΔH relative to the lowest isomer listed (kcal/mol)
CSc1cccc(C(N)=O)c1N,0.0
N[C@H](S)NC(=O)c1ccccc1,11.4
C=C(C)NC(=S)Nc1ccco1,46.4
N[C@H]1Cc2cccc(NO)c2S1,51.9
Nc1ccc(C[C@H](S)N=O)cc1,70.6

C17H30N2O2 (±0.3 kcal/mol):

isomer,ΔH relative to the lowest isomer listed (kcal/mol)
CCO[C@]12CC[C@H]1C[C@H](NC(=O)C1CCCCCC1)NC2,0.0
CCO[C@]12CC[C@H]1C[C@@H](NC(=O)C1CCCCCC1)NC2,2.7
CCO[C@]12CC[C@@H]1C[C@@H](NC(=O)C1CCCCCC1)NC2,10.3
CCO[C@]12CC[C@@H]1C[C@H](NC(=O)C1CCCCCC1)NC2,10.7

C9H9NO3 (±0.2 kcal/mol):

isomer,ΔH relative to the lowest isomer listed (kcal/mol)
NC(=O)[C@H](C=O)/C=C\c1ccco1,0.0
NC(=O)[C@H](C=O)/C=C/c1ccco1,1.0

C5H9NO3 (±0.19 kcal/mol):

isomer,ΔH relative to the lowest isomer listed (kcal/mol)
NC(=O)[C@H]1O[C@@H]1CCO,0.0
NC(=O)[C@H]1O[C@H]1CCO,0.4

C11H12O3 (±0.6 kcal/mol):

isomer,ΔH relative to the lowest isomer listed (kcal/mol)
O=C1OC[C@H](c2ccccc2)[C@H]1CO,0.0
COc1ccc([C@H]2COC(=O)C2)cc1,9.0
COc1ccc([C@H]2CCOC2=O)cc1,9.8
CO[C@H]1COC(=O)[C@@H]1c1ccccc1,12.3
COc1ccc([C@H]2C[C@@H]2C(=O)O)cc1,17.8
O=C(O)C[C@H]1C[C@H]1Oc1ccccc1,19.3
C=CC[C@H]1C(=O)OC[C@@H]1c1ccco1,26.6
CC(=O)O[C@H]1C[C@@H]1Oc1ccccc1,30.5

C14H21N3O3 (±0.9 kcal/mol):

isomer,ΔH relative to the lowest isomer listed (kcal/mol)
COC(=O)[C@H]1CCN[C@@H](Cc2ccc(O)nc2N)CC1,0.0
CC(=O)N[C@H](O[C@@]12CCCC[C@H]1CCC2)c1ncon1,29.8
Cc1ccnn1C(=O)OCNC[C@]12CCCO[C@H]1CC2,48.2
C#CON[C@H]1C[C@H]2[C@H](N)NCC[C@@]23CC[C@H](C(=O)O)[C@@H]13,94.3